Conformers, computed (isolated molecules, atoms numbered as in the SMILES, hydrogens last, ±0.4 kJ/mol):

C[C@H]1C[C@@](C)(/C=N/c2cccnc2)CN1:

| conformer | shape | ΔE (kJ/mol) |
| --- | --- | --- |
| 1 | C3-C4-C6-N7 20°; C6-N7-C8-C9 -135° | 0.00 |
| 2 | C3-C4-C6-N7 21°; C6-N7-C8-C9 137° | 0.01 |
| 3 | C3-C4-C6-N7 109°; C6-N7-C8-C9 136° | 2.26 |
| 4 | C3-C4-C6-N7 -118°; C6-N7-C8-C9 -45° | 2.54 |
| 5 | C3-C4-C6-N7 -124°; C6-N7-C8-C9 135° | 3.11 |

O=C(CCCO)OC[SiH3]:

| conformer | shape | ΔE (kJ/mol) |
| --- | --- | --- |
| 1 | O1-C2-C3-C4 12°; C2-C3-C4-C5 79°; C3-C4-C5-O6 -51°; C4-C5-O6-H16 -42°; O1-C2-O7-C8 -1°; hydrogen bond O6-H···O1 2.18 Å | 0.00 |
| 2 | O1-C2-C3-C4 -82°; C2-C3-C4-C5 49°; C3-C4-C5-O6 50°; C4-C5-O6-H16 -79°; O1-C2-O7-C8 1°; hydrogen bond O6-H···O1 2.15 Å | 0.26 |
| 3 | O1-C2-C3-C4 -10°; C2-C3-C4-C5 -80°; C3-C4-C5-O6 51°; C4-C5-O6-H16 41°; O1-C2-O7-C8 1°; hydrogen bond O6-H···O1 2.16 Å | 1.66 |
| 4 | O1-C2-C3-C4 -17°; C2-C3-C4-C5 -68°; C3-C4-C5-O6 -60°; C4-C5-O6-H16 176°; O1-C2-O7-C8 0° | 4.13 |
| 5 | O1-C2-C3-C4 -11°; C2-C3-C4-C5 -70°; C3-C4-C5-O6 -61°; C4-C5-O6-H16 176°; O1-C2-O7-C8 -1° | 4.60 |

c1ccc2c3c(ccc2c1)CC[C@H](/N=N/C1CCCCC1)C3:

| conformer | shape | ΔE (kJ/mol) |
| --- | --- | --- |
| 1 | C12-C13-N14-N15 121°; N14-N15-C16-C17 117°; N15 on C16 equatorial | 0.00 |
| 2 | C12-C13-N14-N15 125°; N14-N15-C16-C17 122°; N15 on C16 equatorial | 0.01 |
| 3 | C12-C13-N14-N15 125°; N14-N15-C16-C17 -118°; N15 on C16 equatorial | 3.61 |
| 4 | C12-C13-N14-N15 115°; N14-N15-C16-C17 -12°; N15 on C16 equatorial | 5.40 |

N#C[C@H]1C[C@@H](Cl)C(=O)O1:

| conformer | shape | ΔE (kJ/mol) |
| --- | --- | --- |
| 1 | differs in other angles | 0.00 |
| 2 | differs in other angles | 1.56 |